**Isomers (calculated, isolated molecules, 298.15 K)**

C8H13NO4 (±0.2 kcal/mol)

isomer	relative enthalpy (kcal/mol)
C[C@H](CC(N)=O)OC(=O)C[C@@H]1CO1	0.0
C[C@H](CC(N)=O)OC(=O)C[C@H]1CO1	0.9

C9H14O2S2 (±0.2 kcal/mol)

isomer	relative enthalpy (kcal/mol)
C#C[C@H]1[C@H](SC)CC[C@@H]1S(C)(=O)=O	0.0
C#C[C@@H]1[C@H](SC)CC[C@H]1S(C)(=O)=O	0.4
C#C[C@H]1[C@H](SC)CC[C@H]1S(C)(=O)=O	2.5
C#C[C@H]1[C@@H](SC)CC[C@H]1S(C)(=O)=O	4.1

C13H13NOS (±0.3 kcal/mol)

isomer	relative enthalpy (kcal/mol)
C=C[C@H](CC#N)S/C=C/Oc1ccccc1	0.0
C=C[C@H](CC#N)S/C=C\Oc1ccccc1	1.0

C5H10N2O2 (±0.19 kcal/mol)

isomer	relative enthalpy (kcal/mol)
CN(C)C/C(C=O)=N\O	0.0
CN(C)C/C(C=O)=N/O	4.7

C2H3ClFNO (±0.16 kcal/mol)

isomer	relative enthalpy (kcal/mol)
O/N=C(\F)CCl	0.0
O/N=C(/F)CCl	1.7

C10H13N7O2 (±0.3 kcal/mol)

isomer	relative enthalpy (kcal/mol)
N#CCc1cncc(NC(=O)N[C@H]2NC[C@H](N)O2)n1	0.0
N#CCc1cncc(NC(=O)N[C@H]2NC[C@@H](N)O2)n1	2.3

C7H11NO2S (±0.2 kcal/mol)

isomer	relative enthalpy (kcal/mol)
C[S@](=O)[C@](O)(C#N)CC1CC1	0.0
C[S@](=O)[C@@](O)(C#N)CC1CC1	2.1

C12H16O2 (±0.6 kcal/mol)

isomer	relative enthalpy (kcal/mol)
Cc1ccc(CC(=O)OC(C)C)cc1	0.0
CC(C)OC(=O)CCc1ccccc1	0.8
CC[C@H](C)OC(=O)Cc1ccccc1	2.0
Cc1ccc(CC(=O)CCCO)cc1	13.8
CC(C)CC(=O)COc1ccccc1	23.2
COCCC(=O)Cc1ccc(C)cc1	25.7
Cc1ccc(/C=C\OCCCO)cc1	35.7
CC(C)/C=C\OCOc1ccccc1	40.5